Electron affinities of radicals (computed, gas phase, 298.15 K, ±0.02 eV):

| radical | anion | electron affinity (eV) |
| --- | --- | --- |
| COC(=O)c1nc([NH])c[nH]1 | COC(=O)c1nc([NH-])c[nH]1 | 1.477 |
| [CH2]C(=O)Nc1c[nH]c(C(=O)OC)n1 | [CH2-]C(=O)Nc1c[nH]c(C(=O)OC)n1 | 1.903 |
| [CH2]C(=O)c1c[nH]c(C(=O)OC)n1 | [CH2-]C(=O)c1c[nH]c(C(=O)OC)n1 | 1.973 |
| COC(=O)c1nc([O])c[nH]1 | COC(=O)c1nc([O-])c[nH]1 | 2.144 |
| COC(=O)c1nc([S])c[nH]1 | COC(=O)c1nc([S-])c[nH]1 | 2.274 |
| COC(=O)C1=NC(N(C)C)=C[N]1 | COC(=O)c1nc(N(C)C)c[n-]1 | 2.396 |
| COC(=O)C1=NC(N)=C[N]1 | COC(=O)c1nc(N)c[n-]1 | 2.508 |
| COC(=O)c1nc([N]C(C)=O)c[nH]1 | COC(=O)c1nc([N-]C(C)=O)c[nH]1 | 2.733 |
| COC(=O)C1=NC(O)=C[N]1 | COC(=O)c1nc(O)c[n-]1 | 2.850 |
| COC(=O)C1=NC(C2CC2)=C[N]1 | COC(=O)c1nc(C2CC2)c[n-]1 | 2.953 |
| COC(=O)C1=NC(NC(C)=O)=C[N]1 | COC(=O)c1nc(NC(C)=O)c[n-]1 | 3.074 |
| COC(=O)C1=NC(C(C)C)=C[N]1 | COC(=O)c1nc(C(C)C)c[n-]1 | 3.084 |
| COC(=O)C1=NC(S)=C[N]1 | COC(=O)c1nc(S)c[n-]1 | 3.111 |
| COC(=O)C1=NC(C(C)(C)C)=C[N]1 | COC(=O)c1nc(C(C)(C)C)c[n-]1 | 3.113 |
| COC(=O)C1=NC(Cc2ccccc2)=C[N]1 | COC(=O)c1nc(Cc2ccccc2)c[n-]1 | 3.173 |
| COC(=O)C1=NC(Br)=C[N]1 | COC(=O)c1nc(Br)c[n-]1 | 3.462 |
| COC(=O)C1=NC(C(C)=O)=C[N]1 | COC(=O)c1nc(C(C)=O)c[n-]1 | 3.703 |
| COC(=O)C1=NC(C#N)=C[N]1 | COC(=O)c1nc(C#N)c[n-]1 | 4.037 |